Electron affinities of radicals, computed (isolated molecules, 298.15 K, ±1.9 kJ/mol)

radical: anion; electron affinity (kJ/mol)
- [CH2]C(=O)CC(C)CBr: [CH2-]C(=O)CC(C)CBr; 200.6
- CC(=O)[CH]C(C)CBr: CC(=O)[CH-]C(C)CBr; 212.1